Enthalpies of homolysis, calculated (isolated molecules, 298.15 K, ±0.02 eV)

**CC(C)c1cnc(Cc2ccccc2)cn1**

| bond | radicals formed | enthalpy of homolysis (eV) |
| --- | --- | --- |
| C-C | [CH3] + C[CH]c1cnc(Cc2ccccc2)cn1 | 3.324 |
| C-H | CC(C)c1cnc([CH]c2ccccc2)cn1 + [H] | 3.632 |
| C-H | C[C](C)c1cnc(Cc2ccccc2)cn1 + [H] | 3.737 |
| C-C | CC(C)c1cn[c]cn1 + [CH2]c1ccccc1 | 3.805 |
| C-C | [CH2]c1cnc(C(C)C)cn1 + [c]1ccccc1 | 3.963 |
| C-C | C[CH]C + [c]1cnc(Cc2ccccc2)cn1 | 4.281 |
| C-H | [CH2]C(C)c1cnc(Cc2ccccc2)cn1 + [H] | 4.438 |
| C-H | CC(C)c1cnc(Cc2ccccc2)[c]n1 + [H] | 4.614 |
| C-H | CC(C)c1[c]nc(Cc2ccccc2)cn1 + [H] | 4.637 |
| C-H | CC(C)c1cnc(Cc2[c]cccc2)cn1 + [H] | 4.878 |
| C-H | CC(C)c1cnc(Cc2c[c]ccc2)cn1 + [H] | 4.879 |
| C-H | CC(C)c1cnc(Cc2cc[c]cc2)cn1 + [H] | 4.895 |

**CC(=O)OCNC(=O)CN**

| bond | radicals formed | enthalpy of homolysis (eV) |
| --- | --- | --- |
| C-C | CC(=O)OCN[C]=O + [CH2]N | 3.590 |
| C-N | [CH2]C(=O)NCOC(C)=O + [NH2] | 3.625 |
| C-O | CC([O])=O + [CH2]NC(=O)CN | 3.691 |
| C-H | CC(=O)OCNC(=O)[CH]N + [H] | 3.710 |
| C-C | [CH3] + NCC(=O)NCO[C]=O | 4.095 |
| C-H | CC(=O)O[CH]NC(=O)CN + [H] | 4.255 |
| C-N | CC(=O)OC[NH] + NC[C]=O | 4.306 |
| C-H | [CH2]C(=O)OCNC(=O)CN + [H] | 4.321 |
| N-H | CC(=O)OCNC(=O)C[NH] + [H] | 4.336 |
| C-O | C[C]=O + NCC(=O)NC[O] | 4.346 |
| C-N | [CH2]OC(C)=O + [NH]C(=O)CN | 4.350 |
| N-H | CC(=O)OC[N]C(=O)CN + [H] | 4.838 |

**NCc1ccnc(CN)c1**

| bond | radicals formed | enthalpy of homolysis (eV) |
| --- | --- | --- |
| C-N | [NH2] + [CH2]c1ccnc(CN)c1 | 3.210 |
| C-N | [CH2]c1cc(CN)ccn1 + [NH2] | 3.253 |
| C-H | N[CH]c1cc(CN)ccn1 + [H] | 3.336 |
| C-H | N[CH]c1ccnc(CN)c1 + [H] | 3.432 |
| C-C | NCc1c[c]ncc1 + [CH2]N | 3.999 |
| C-C | [CH2]N + NCc1c[c]ccn1 | 4.118 |
| N-H | [NH]Cc1cc(CN)ccn1 + [H] | 4.326 |
| N-H | [NH]Cc1ccnc(CN)c1 + [H] | 4.337 |
| C-H | NCc1c[c]nc(CN)c1 + [H] | 4.638 |
| C-H | NCc1[c]c(CN)ncc1 + [H] | 4.897 |
| C-H | NCc1[c]cnc(CN)c1 + [H] | 4.919 |

**CC(C)C1CCCC1C1CC1**

| bond | radicals formed | enthalpy of homolysis (eV) |
| --- | --- | --- |
| C-C | C[CH]C + [CH]1CCCC1C1CC1 | 3.628 |
| C-C | [CH3] + C[CH]C1CCCC1C1CC1 | 3.800 |
| C-H | CC(C)C1CCC[C]1C1CC1 + [H] | 4.055 |
| C-H | CC(C)[C]1CCCC1C1CC1 + [H] | 4.091 |
| C-C | CC(C)C1[CH]CCC1 + [CH]1CC1 | 4.108 |
| C-H | C[C](C)C1CCCC1C1CC1 + [H] | 4.148 |
| C-H | CC(C)C1[CH]CCC1C1CC1 + [H] | 4.167 |
| C-H | CC(C)C1C[CH]CC1C1CC1 + [H] | 4.179 |
| C-H | CC(C)C1CC[CH]C1C1CC1 + [H] | 4.197 |
| C-H | [CH2]C(C)C1CCCC1C1CC1 + [H] | 4.410 |
| C-H | CC(C)C1CCCC1[C]1CC1 + [H] | 4.575 |
| C-H | CC(C)C1CCCC1C1[CH]C1 + [H] | 4.700 |

**ON1CCN(C2CC2)CC1**

| bond | radicals formed | enthalpy of homolysis (eV) |
| --- | --- | --- |
| N-O | [OH] + C1CN(C2CC2)CC[N]1 | 2.754 |
| O-H | [O]N1CCN(C2CC2)CC1 + [H] | 3.251 |
| C-N | ON1CC[N]CC1 + [CH]1CC1 | 3.979 |
| C-H | ON1C[CH]N(C2CC2)CC1 + [H] | 4.052 |
| C-H | ON1[CH]CN(C2CC2)CC1 + [H] | 4.182 |
| C-H | ON1CCN([C]2CC2)CC1 + [H] | 4.326 |
| C-H | ON1CCN(C2[CH]C2)CC1 + [H] | 4.748 |

**NCC=CCP(=O)(O)O**

| bond | radicals formed | enthalpy of homolysis (eV) |
| --- | --- | --- |
| C-N | [NH2] + [CH2]C=CCP(=O)(O)O | 3.300 |
| C-H | N[CH]C=CCP(=O)(O)O + [H] | 3.592 |
| C-P | [CH2]C=CCN + O=[P](O)O | 3.617 |
| C-H | NCC=C[CH]P(=O)(O)O + [H] | 3.802 |
| C-C | [CH2]N + [CH]=CCP(=O)(O)O | 4.340 |
| N-H | [NH]CC=CCP(=O)(O)O + [H] | 4.430 |
| C-H | NCC=[C]CP(=O)(O)O + [H] | 4.617 |
| C-C | [CH]=CCN + [CH2]P(=O)(O)O | 4.649 |
| C-H | NC[C]=CCP(=O)(O)O + [H] | 4.687 |
| O-H | NCC=CCP([O])(=O)O + [H] | 4.940 |
| O-P | NCC=CC[P](=O)O + [OH] | 5.276 |